## Geometry, calculated (gas phase, Å, at the energy minimum)

### C[C@@H](N1CCCC1)[C@]12CCCCC[C@@H]1CCCC2, C17H31N

Rotational constants (GHz): 0.547, 0.377, 0.317

49
C[C@@H](N1CCCC1)[C@]12CCCCC[C@@H]1CCCC2
H 0.513 1.652 1.043
H 3.746 0.198 0.904
H 3.542 -1.868 -0.108
C -1.673 -1.955 -0.366
H -2.222 -0.215 -2.538
C 0.587 -0.539 2.492
H 0.057 0.815 4.054
H 0.780 -1.858 0.806
H -1.093 2.353 2.869
H 2.683 1.599 -1.561
H -0.908 2.537 0.559
C 0.122 0.425 -1.208
H -0.160 -0.405 -1.857
H -0.807 1.781 -2.627
C 2.118 -0.972 -1.474
H 1.330 0.098 2.012
N 1.462 0.074 -0.700
H -1.194 -0.337 3.672
H -3.019 0.948 0.169
C -0.013 -1.481 1.452
H -3.845 0.176 -2.017
H -2.263 1.849 -1.120
C 3.721 0.304 -0.179
H -1.979 -0.726 1.313
C 2.490 1.106 -0.596
H -0.435 -2.348 1.973
H 2.224 1.878 0.122
C -2.315 0.860 -0.665
H 4.271 -1.288 -1.599
C -1.152 -0.898 0.613
C -2.986 -1.533 -1.017
C -0.939 0.482 -0.074
H 1.129 -1.134 3.231
C 0.138 1.668 -2.099
H 2.194 -0.694 -2.539
H 1.554 -1.903 -1.413
H -0.923 -2.165 -1.133
H -2.218 1.169 2.277
H 4.644 0.790 -0.490
C -2.869 -0.156 -1.659
H 0.919 1.579 -2.853
C -1.152 1.392 2.354
C -0.445 0.319 3.221
H -3.761 -1.497 -0.245
C 3.512 -1.072 -0.849
H -1.817 -2.891 0.179
C -0.568 1.576 0.953
H -3.304 -2.274 -1.752
H 0.321 2.579 -1.530

### C[C@@H](N1CCCC1)[C@]12CCCCC[C@H]1CCCC2, C17H31N

Rotational constants (GHz): 0.545, 0.368, 0.293

49
C[C@@H](N1CCCC1)[C@]12CCCCC[C@H]1CCCC2
H 0.283 2.096 0.325
H 2.352 -1.572 -1.156
C -0.747 -1.258 -2.147
H 0.633 0.324 -3.479
H 0.933 -1.245 2.619
H -1.171 -0.877 -3.079
C 1.358 1.946 0.219
H 0.444 -2.722 1.792
H 1.546 2.483 -3.219
H 2.679 0.300 -0.102
H 0.918 -2.212 -3.127
C -2.578 0.022 1.417
H -0.704 -1.867 2.806
H 2.044 -2.206 0.437
C 1.548 -1.859 -0.471
C 1.839 2.542 -1.101
H -3.894 1.144 2.741
H 2.900 2.302 -1.225
C 0.722 -0.595 -0.162
N -1.147 0.268 1.271
H -1.597 -1.565 -1.533
H 1.989 0.118 -2.404
H 1.886 0.242 1.437
C 0.111 -1.732 2.094
C 0.986 0.548 -2.470
C 0.756 -2.982 -1.131
H -1.603 2.892 2.018
H -2.041 2.347 3.634
C 1.073 2.065 -2.327
H -0.468 -3.264 -2.896
C -3.123 1.333 1.997
H 1.773 3.632 -1.048
H -2.772 -0.811 2.114
H -0.709 0.636 -1.167
C -0.379 -0.928 0.889
C -1.882 2.021 2.608
H 1.837 2.499 1.031
H -0.026 -3.350 -0.460
C 0.123 -2.478 -2.423
C 0.026 -0.118 -1.464
H -1.100 -1.568 0.381
H 0.210 1.380 2.459
H -3.562 1.949 1.215
H 1.416 -3.827 -1.333
C 1.710 0.460 0.381
C -0.792 0.960 2.505
H -0.842 0.294 3.380
H 0.056 2.468 -2.296
H -3.017 -0.238 0.454

### CO[C@@H]1CCN(C(C)=O)C1, C7H13NO2

Rotational constants (GHz): 2.374, 0.873, 0.746

23
CO[C@@H]1CCN(C(C)=O)C1
H 0.147 -0.230 -1.804
C -0.149 -0.167 1.406
H 2.252 -1.503 1.772
C -1.123 0.955 -0.460
H 0.688 0.481 1.675
C -0.019 2.538 -1.812
C -0.552 -0.361 -0.980
H 1.045 -2.760 2.017
H -2.032 1.248 -0.993
H -2.274 0.065 1.115
H -0.972 2.918 -2.192
H -1.471 1.574 1.593
H 2.478 -3.102 1.029
H 0.689 3.358 -1.735
O 1.240 -2.437 -1.046
C -1.368 0.661 1.012
O -0.174 2.004 -0.516
H 0.371 1.800 -2.517
C 1.034 -1.913 0.040
C 1.750 -2.345 1.297
H -0.353 -0.839 2.238
H -1.343 -1.033 -1.320
N 0.135 -0.911 0.182

### COCCNc1cc(NN)c(Cl)c(C(C)=O)n1, C10H15ClN4O2

Rotational constants (GHz): 0.528, 0.272, 0.201

32
COCCNc1cc(NN)c(Cl)c(C(C)=O)n1
C -1.648 -0.364 -0.901
H 1.446 -1.200 4.235
H 1.982 0.979 -0.033
N 0.615 -0.809 -1.569
N -4.439 0.061 -1.422
H -1.915 -0.172 -1.930
H 1.514 -0.045 2.869
H 2.527 3.316 -2.664
C 2.700 2.747 -1.755
C 2.028 -0.798 -1.244
H 1.718 -1.753 2.560
Cl -3.360 -0.440 2.683
H 2.196 -1.475 -0.411
C -0.848 -0.875 1.661
N 0.072 -0.919 0.678
H -4.141 -0.776 -1.913
H 2.572 -1.169 -2.112
C -2.175 -0.559 1.433
C -0.323 -0.688 -0.569
H 3.754 2.828 -1.475
H 3.599 0.539 -0.626
N -3.891 0.085 -0.133
H 0.388 -0.306 -2.410
C -2.594 -0.281 0.106
C 2.536 0.583 -0.891
C 1.198 -1.036 3.191
H 2.090 3.162 -0.947
O -0.996 -1.585 3.930
H -4.104 0.864 -1.937
O 2.345 1.409 -2.021
C -0.291 -1.197 3.025
H -4.555 -0.123 0.591

### O=C(/C=C\[C@@H](O)F)B(O)O, C4H6BFO4

Rotational constants (GHz): 3.121, 0.583, 0.535

16
O=C(/C=C\[C@@H](O)F)B(O)O
H -0.382 -1.294 2.338
O 0.185 2.665 -2.067
F -1.255 -3.055 0.797
C -0.051 0.235 0.939
H -0.350 4.068 -0.113
O -0.287 3.164 0.202
O 0.466 -0.019 -1.373
C 0.163 0.724 -0.440
C -0.214 -2.228 0.384
H -0.414 -1.974 -0.651
B 0.007 2.286 -0.784
C -0.214 -1.045 1.297
H 1.078 -3.529 -0.169
H 0.395 1.891 -2.602
O 0.985 -2.890 0.541
H -0.112 1.002 1.699

### CCn1cnnn1, C3H6N4

Rotational constants (GHz): 7.259, 2.048, 1.804

13
CCn1cnnn1
H -1.002 -1.326 -1.335
N 0.627 -1.182 2.314
H 0.368 -0.408 -1.970
N 1.694 -0.373 2.092
N -0.330 -0.922 1.487
N 0.100 0.080 0.703
H -1.732 0.668 -0.011
C 1.342 0.397 1.088
H -1.283 0.062 -2.394
H 1.938 1.170 0.636
C -0.652 -0.331 -1.598
H -0.354 1.582 -0.623
C -0.716 0.583 -0.389